Conformers of C=C(C(=O)OC)[C@H]1CN[C@H]2C[C@H]3CCCCC[C@@H]3N[C@@H]2C1, calculated (gas phase, atoms numbered as in the SMILES, hydrogens last, ±0.4 kJ/mol)

| conformer | shape | energy above the lowest (kJ/mol) |
| --- | --- | --- |
| 1 | C1-C2-C3-O4 174°; C2-C3-O5-C6 179°; C1-C2-C7-C8 -21°; C2 on C7 axial; C11 on C10 equatorial; N19 on C20 equatorial; N9 on C10 equatorial; C13 on C12 equatorial; C17 on C18 equatorial; C21 on C20 equatorial | 0.0 |
| 2 | C1-C2-C3-O4 -3°; C2-C3-O5-C6 180°; C1-C2-C7-C8 -20°; C2 on C7 axial; C11 on C10 equatorial; N19 on C20 equatorial; N9 on C10 equatorial; C13 on C12 equatorial; C17 on C18 equatorial; C21 on C20 equatorial | 3.1 |
| 3 | C1-C2-C3-O4 -162°; C2-C3-O5-C6 -177°; C1-C2-C7-C8 -124°; C2 on C7 axial; C11 on C10 equatorial; N19 on C20 equatorial; N9 on C10 equatorial; C13 on C12 equatorial; C17 on C18 equatorial; C21 on C20 equatorial | 3.7 |
| 4 | C1-C2-C3-O4 -8°; C2-C3-O5-C6 -180°; C1-C2-C7-C8 -13° | 26.4 |
| 5 | C1-C2-C3-O4 -179°; C2-C3-O5-C6 -180°; C1-C2-C7-C8 118° | 28.6 |